Conformers of C=C/C=C(/O)Cc1ccncc1, computed (isolated molecules, atoms numbered as in the SMILES, hydrogens last, ±0.1 kcal/mol):

conformer: shape | energy above the lowest (kcal/mol)
1: C1-C2-C3-C4 -179°; C3-C4-O5-H17 -4°; C3-C4-C6-C7 104°; C4-C6-C7-C8 119° | 0.00
2: C1-C2-C3-C4 179°; C3-C4-O5-H17 4°; C3-C4-C6-C7 -103°; C4-C6-C7-C8 96° | 0.11
3: C1-C2-C3-C4 -180°; C3-C4-O5-H17 -1°; C3-C4-C6-C7 88°; C4-C6-C7-C8 33° | 0.64
4: C1-C2-C3-C4 180°; C3-C4-O5-H17 163°; C3-C4-C6-C7 -122°; C4-C6-C7-C8 -122° | 0.89